Reaction enthalpies from bond strengths (computed, gas phase, 298.15 K, bond dissociation enthalpies in kJ/mol, from a machine-learned potential, ±3 kJ/mol)

O=[N+]([O-])c1cccc(CCCl)c1 + C -> CCl + CCc1cccc([N+](=O)[O-])c1: ΔH 17 kJ/mol
  broken: Cl-C in O=[N+]([O-])c1cccc(CCCl)c1 355, C-H in C 438
  formed: Cl-C in CCl 350, C-H in CCc1cccc([N+](=O)[O-])c1 426

OCCCc1cccc(Cc2ccccc2)c1 + Br -> OCBr + CCc1cccc(Cc2ccccc2)c1: ΔH 19 kJ/mol
  broken: C-C in OCCCc1cccc(Cc2ccccc2)c1 367, Br-H in Br 365
  formed: C-Br in OCBr 287, C-H in CCc1cccc(Cc2ccccc2)c1 426